Computed reaction enthalpies from bond strengths (isolated molecules, 298.15 K, bond dissociation enthalpies in kJ/mol, from a machine-learned potential, ±2 kJ/mol)

O=C=C(CF)CCO + N → NF + CC(=C=O)CCO: ΔH 209.6 kJ/mol
  broken: F-C in O=C=C(CF)CCO 428.7, N-H in N 448.6
  formed: F-N in NF 291.8, C-H in CC(=C=O)CCO 375.9

O=C(CCO)Cc1ccncc1 + Br → O=C(Cc1ccncc1)CC(O)Br + [H][H]: ΔH 37.0 kJ/mol
  broken: C-H in O=C(CCO)Cc1ccncc1 397.2, Br-H in Br 364.7
  formed: C-Br in O=C(Cc1ccncc1)CC(O)Br 289.5, H-H in [H][H] 435.4

CC#CCSC(C)=O + N → CN + CC#CCSC=O: ΔH 76.9 kJ/mol
  broken: C-C in CC#CCSC(C)=O 349.0, N-H in N 448.6
  formed: C-N in CN 352.4, C-H in CC#CCSC=O 368.3

CCCOC(=O)c1cccc(OC)c1 + ClCl → Cl + CCCOC(=O)c1cc(Cl)cc(OC)c1: ΔH -121.4 kJ/mol
  broken: H-C in CCCOC(=O)c1cccc(OC)c1 472.1, Cl-Cl in ClCl 242.0
  formed: H-Cl in Cl 431.1, C-Cl in CCCOC(=O)c1cc(Cl)cc(OC)c1 404.4